# Computed bond strengths of aminomethylacetylene (C#CCN) (gas phase, 298.15 K, from a machine-learned potential, ±0.4 kcal/mol)

{"bond": "C-C", "radicals_formed": "[C]#C + [CH2]N", "bond_dissociation_enthalpy_kcal_per_mol": 116.9}
{"bond": "C-N", "radicals_formed": "C#C[CH2] + amino radical ([NH2])", "bond_dissociation_enthalpy_kcal_per_mol": 73.8}
{"bond": "C-H", "radicals_formed": "[C]#CCN + hydrogen atom ([H])", "bond_dissociation_enthalpy_kcal_per_mol": 132.8}
{"bond": "C-H", "radicals_formed": "C#C[CH]N + hydrogen atom ([H])", "bond_dissociation_enthalpy_kcal_per_mol": 81.8}
{"bond": "N-H", "radicals_formed": "C#CC[NH] + hydrogen atom ([H])", "bond_dissociation_enthalpy_kcal_per_mol": 101.4}